## Calculated enthalpies of isomers of C16H18N4O3 (isolated molecules, 298.15 K, from a machine-learned potential, ±4 kJ/mol)

isomer                                                       relative enthalpy (kJ/mol)
O=C(Nc1ccccc1)[C@@H]1C[C@H](O)CO[C@@H]1/C=N/c1cn[nH]c1       0.0
N#C[C@@H](COc1cnc2c(n1)CCN2)C(=O)O[C@@H]1[C@@H]2CCC[C@@H]21  49.5
O=C(N[C@@H]1C[C@H]1O[C@H]1CNCOC1)c1nccc2ccncc12              51.6
COC(=O)c1ccccc1[C@@H](CCC1CC1)C(=O)n1ncnn1                   102.6
O=C[C@@H]1CC[C@H]1[C@@H](CNc1nnno1)CC(=O)c1ccccc1            175.5
C#CCC(=O)Nc1ccccc1C[C@@H](CCO)Nc1cnon1                       262.1